Computed electron affinities of radicals (isolated molecules, 298.15 K, ±0.02 eV)

radical,anion,electron affinity (eV)
CC#CC=NOC(=O)[CH]OC(C)=O,CC#CC=NOC(=O)[CH-]OC(C)=O,2.119
[CH2]C(=O)OCC(=O)ON=CC#CC,[CH2-]C(=O)OCC(=O)ON=CC#CC,2.173
[O]c1ccc(-c2ccccc2)cn1,[O-]c1ccc(-c2ccccc2)cn1,2.821
FC(F)(F)c1ccc2c(c1)[N]C=N2,FC(F)(F)c1ccc2nc[n-]c2c1,3.663